**Bond lengths and angles (computed, isolated molecules, atoms numbered as in the SMILES, hydrogens last)**

C#C[C@]1(C)CC[C@H](S(=O)(=O)Nc2cc(/C=N\O)sn2)O1:

bond	length (Å)
C1#C2	1.205
C2-C3	1.464
C3-C4	1.522
C3-C5	1.536
C5-C6	1.527
C6-C7	1.523
C7-S8	1.809
S8=O9	1.428
S8=O10	1.425
S8-N11	1.643
N11-C12	1.405
C12:C13	1.415
C13:C14	1.377
C14-C15	1.451
C15=N16	1.282
N16-O17	1.393
C14:S18	1.714
S18:N19	1.640
C7-O20	1.400
O20-C3	1.454
N19:C12	1.316

angle	value (degrees)
C1-C2-C3	178.5
C2-C3-C4	110.6
C2-C3-C5	112.5
C2-C3-O20	108.1
C4-C3-C5	112.6
C4-C3-O20	107.5
C5-C3-O20	105.2
C3-C5-C6	103.2
C5-C6-C7	102.0
C6-C7-S8	110.8
C6-C7-O20	107.6
S8-C7-O20	109.0
C7-S8-O9	106.9
C7-S8-O10	109.0

C#C[C@]1(C)CC[C@@H](S(=O)(=O)Nc2cc(/C=N\O)sn2)O1:

bond	length (Å)
C1#C2	1.205
C2-C3	1.473
C3-C4	1.515
C3-C5	1.530
C5-C6	1.525
C6-C7	1.527
C7-S8	1.803
S8=O9	1.427
S8=O10	1.426
S8-N11	1.644
N11-C12	1.406
C12:C13	1.414
C13:C14	1.377
C14-C15	1.451
C15=N16	1.282
N16-O17	1.393
C14:S18	1.714
S18:N19	1.640
C7-O20	1.405
O20-C3	1.449
N19:C12	1.316

angle	value (degrees)
C1-C2-C3	179.2
C2-C3-C4	111.3
C2-C3-C5	110.7
C2-C3-O20	108.3
C4-C3-C5	114.2
C4-C3-O20	107.6
C5-C3-O20	104.3
C3-C5-C6	102.4
C5-C6-C7	101.9
C6-C7-S8	110.7
C6-C7-O20	108.0
S8-C7-O20	107.5
C7-S8-O9	107.0
C7-S8-O10	108.9

C#C[C@]1(C)CC[C@@H]1OC=O:

bond	length (Å)
C1#C2	1.206
C2-C3	1.458
C3-C4	1.519
C3-C5	1.561
C5-C6	1.544
C6-C7	1.523
C7-O8	1.424
O8-C9	1.336
C9=O10	1.200
C7-C3	1.561

angle	value (degrees)
C1-C2-C3	179.5
C2-C3-C4	111.7
C2-C3-C5	111.3
C2-C3-C7	111.2
C4-C3-C5	116.8
C4-C3-C7	117.5
C5-C3-C7	86.0
C3-C5-C6	89.2
C5-C6-C7	87.8
C6-C7-O8	113.7
C6-C7-C3	90.0
O8-C7-C3	119.2
C7-O8-C9	115.4
O8-C9-O10	125.6

C#C[C@]1(C)CCCCN1:

bond	length (Å)
C1#C2	1.206
C2-C3	1.469
C3-C4	1.531
C3-C5	1.544
C5-C6	1.525
C6-C7	1.524
C7-C8	1.525
C8-N9	1.462
N9-C3	1.475

angle	value (degrees)
C1-C2-C3	178.6
C2-C3-C4	108.5
C2-C3-C5	108.4
C2-C3-N9	107.3
C4-C3-C5	111.2
C4-C3-N9	109.1
C5-C3-N9	112.2
C3-C5-C6	112.0
C5-C6-C7	110.2
C6-C7-C8	110.2
C7-C8-N9	114.1
C8-N9-C3	113.8